# Electron affinities of radicals, calculated (isolated molecules, 298.15 K, ±0.03 eV)

| radical | anion | electron affinity (eV) |
| --- | --- | --- |
| COC(=O)[C](N)C(=O)OCS(C)(=O)=O | COC(=O)[C-](N)C(=O)OCS(C)(=O)=O | 2.257 |
| COC(=O)C([NH])C(=O)OCS(C)(=O)=O | COC(=O)C([NH-])C(=O)OCS(C)(=O)=O | 1.983 |
| COC(=O)C(N)C(=O)O[CH]S(C)(=O)=O | COC(=O)C(N)C(=O)O[CH-]S(C)(=O)=O | 2.588 |
| [CH2]S(=O)(=O)COC(=O)C(N)C(=O)OC | [CH2-]S(=O)(=O)COC(=O)C(N)C(=O)OC | 2.709 |